# Calculated conformers of O=C(Cc1nncs1)[C@@H]1CC[C@H]2CCCC[C@@H]21 (gas phase, atoms numbered as in the SMILES, hydrogens last, machine-learned potential, ±0.1 kcal/mol)

conformer  shape                                                                                                 energy above the lowest (kcal/mol)
1          O1-C2-C3-C4 111°; C2-C3-C4-N5 90°; O1-C2-C9-C10 53°; C11 on C12 equatorial; C9 on C17 equatorial      0.00
2          O1-C2-C3-C4 5°; C2-C3-C4-N5 -121°; O1-C2-C9-C10 35°; C11 on C12 equatorial; C9 on C17 equatorial      0.07
3          O1-C2-C3-C4 -43°; C2-C3-C4-N5 -131°; O1-C2-C9-C10 -133°; C11 on C12 equatorial; C9 on C17 equatorial  0.85